Relaxed molecules, calculated positions (Å). Atoms in the order of the SMILES, hydrogens last

25
C11H11FN2
F 2.331 -2.131 3.523
C 2.116 -2.611 2.234
C 0.871 -2.034 1.673
C 0.614 -1.412 0.474
C -0.770 -1.125 0.500
C -1.597 -0.460 -0.554
C -0.985 0.827 -1.046
C -0.623 0.988 -2.380
C -0.052 2.178 -2.826
C 0.163 3.222 -1.935
C -0.196 3.070 -0.598
C -0.763 1.882 -0.158
N -1.321 -1.524 1.641
N -0.313 -2.095 2.327
H 2.062 -3.697 2.309
H 2.966 -2.332 1.617
H 1.322 -1.184 -0.304
H -1.729 -1.140 -1.399
H -2.585 -0.277 -0.131
H -0.793 0.179 -3.079
H 0.223 2.286 -3.865
H 0.602 4.148 -2.277
H -0.035 3.879 0.101
H -1.034 1.763 0.883
H -0.471 -2.400 3.269

Bonds of each atom but hydrogen, with their lengths:
F1: C2 1.392
C2: F1 1.392, C3 1.482, H15 1.090, H16 1.087
C3: C2 1.482, C4 1.375, N14 1.354
C4: C3 1.375, C5 1.414, H17 1.076
C5: C4 1.414, C6 1.496, N13 1.328
C6: C5 1.496, C7 1.508, H18 1.093, H19 1.090
C7: C6 1.508, C8 1.392, C12 1.397
C8: C7 1.392, C9 1.393, H20 1.083
C9: C8 1.393, C10 1.389, H21 1.080
C10: C9 1.389, C11 1.393, H22 1.080
C11: C10 1.393, C12 1.388, H23 1.081
C12: C7 1.397, C11 1.388, H24 1.082
N13: C5 1.328, N14 1.346
N14: C3 1.354, N13 1.346, H25 1.003

Aromatic bonds: C3:C4, C3:N14, C4:C5, C5:N13, C7:C8, C7:C12, C8:C9, C9:C10, C10:C11, C11:C12, N13:N14

SMILES: FCc1cc(Cc2ccccc2)n[nH]1

34
C14H16N2O2
C 0.967 -2.178 2.664
C 0.642 -2.705 1.262
C -0.804 -3.208 1.230
C 1.582 -3.860 0.934
C 0.827 -1.607 0.252
C 1.723 -1.456 -0.785
C 1.477 -0.200 -1.394
C 0.428 0.393 -0.721
C -0.242 1.663 -0.940
C 0.402 2.682 -1.658
C -0.219 3.897 -1.885
C -1.495 4.102 -1.378
N -2.154 5.387 -1.607
O -1.540 6.237 -2.237
O -3.281 5.536 -1.153
C -2.163 3.121 -0.663
C -1.533 1.905 -0.453
N 0.041 -0.484 0.267
H 0.840 -2.969 3.404
H 1.995 -1.821 2.711
H 0.310 -1.353 2.944
H -1.511 -2.421 1.496
H -0.933 -4.022 1.945
H -1.066 -3.573 0.237
H 1.447 -4.661 1.660
H 1.378 -4.261 -0.059
H 2.623 -3.542 0.971
H 2.466 -2.176 -1.079
H 1.985 0.207 -2.251
H 1.405 2.520 -2.024
H 0.269 4.687 -2.433
H -3.158 3.313 -0.295
H -2.070 1.126 0.070
H -0.643 -0.279 0.970

Bonds of each atom but hydrogen, with their lengths:
C1: C2 1.533, H19 1.091, H20 1.089, H21 1.091
C2: C1 1.533, C3 1.531, C4 1.525, C5 1.503
C3: C2 1.531, H22 1.091, H23 1.091, H24 1.090
C4: C2 1.525, H25 1.089, H26 1.090, H27 1.089
C5: C2 1.503, C6 1.379, N18 1.371
C6: C5 1.379, C7 1.417, H28 1.076
C7: C6 1.417, C8 1.380, H29 1.076
C8: C7 1.380, C9 1.453, N18 1.377
C9: C8 1.453, C10 1.403, C17 1.401
C10: C9 1.403, C11 1.383, H30 1.080
C11: C10 1.383, C12 1.388, H31 1.078
C12: C11 1.388, N13 1.462, C16 1.386
N13: C12 1.462, O14 1.223, O15 1.224
O14: N13 1.223
O15: N13 1.224
C16: C12 1.386, C17 1.386, H32 1.078
C17: C9 1.401, C16 1.386, H33 1.081
N18: C5 1.371, C8 1.377, H34 1.002

Double bond: N13=O14
Aromatic bonds: C5:C6, C5:N18, C6:C7, C7:C8, C8:N18, C9:C10, C9:C17, C10:C11, C11:C12, C12:C16, C16:C17

SMILES: CC(C)(C)c1ccc(-c2ccc([N+](=O)[O-])cc2)[nH]1

25
C11H13N
C -1.209 2.809 0.090
C -0.909 1.714 -0.616
C 0.287 1.680 -1.461
N 0.733 0.744 -2.206
C 0.022 -0.517 -2.298
C 0.689 -1.568 -1.401
C 0.500 -1.263 0.058
C -0.663 -1.665 0.717
C -0.889 -1.314 2.042
C 0.049 -0.552 2.731
C 1.217 -0.156 2.088
C 1.438 -0.510 0.761
H -0.581 3.690 0.039
H -2.075 2.851 0.732
H -1.534 0.836 -0.538
H 0.882 2.593 -1.434
H 0.094 -0.848 -3.335
H -1.039 -0.444 -2.046
H 1.752 -1.604 -1.646
H 0.257 -2.542 -1.638
H -1.397 -2.257 0.184
H -1.795 -1.634 2.539
H -0.123 -0.278 3.762
H 1.953 0.431 2.617
H 2.342 -0.192 0.259

Bonds of each atom but hydrogen, with their lengths:
C1: C2 1.337, H13 1.083, H14 1.079
C2: C1 1.337, C3 1.465, H15 1.081
C3: C2 1.465, N4 1.277, H16 1.090
N4: C3 1.277, C5 1.451
C5: N4 1.451, C6 1.534, H17 1.091, H18 1.093
C6: C5 1.534, C7 1.502, H19 1.091, H20 1.092
C7: C6 1.502, C8 1.396, C12 1.393
C8: C7 1.396, C9 1.389, H21 1.083
C9: C8 1.389, C10 1.391, H22 1.082
C10: C9 1.391, C11 1.391, H23 1.081
C11: C10 1.391, C12 1.391, H24 1.080
C12: C7 1.393, C11 1.391, H25 1.082

Double bonds: C1=C2, C3=N4
Aromatic bonds: C7:C8, C7:C12, C8:C9, C9:C10, C10:C11, C11:C12

SMILES: C=C/C=N\CCc1ccccc1

16
C4H8ClNO2
C -0.526 1.170 1.306
C -0.816 0.890 -0.164
C 0.188 -0.061 -0.827
N 1.521 0.525 -0.750
Cl 2.602 -0.361 -1.797
C 0.128 -1.419 -0.155
O 0.900 -1.798 0.687
O -0.929 -2.139 -0.568
H -1.282 1.838 1.715
H 0.441 1.654 1.432
H -0.529 0.255 1.898
H -1.810 0.456 -0.276
H -0.796 1.819 -0.731
H -0.074 -0.177 -1.876
H 1.894 0.313 0.174
H -0.916 -2.965 -0.069

Bonds of each atom but hydrogen, with their lengths:
C1: C2 1.524, H9 1.089, H10 1.089, H11 1.090
C2: C1 1.524, C3 1.534, H12 1.090, H13 1.089
C3: C2 1.534, N4 1.458, C6 1.516, H14 1.087
N4: C3 1.458, Cl5 1.746, H15 1.019
Cl5: N4 1.746
C6: C3 1.516, O7 1.204, O8 1.344
O7: C6 1.204
O8: C6 1.344, H16 0.965

Double bond: C6=O7

SMILES: CC[C@@H](NCl)C(=O)O

16
C4H9BrN2
C 0.588 0.606 1.237
N 0.218 -0.533 0.415
C 1.334 -1.449 0.274
C -0.249 -0.104 -0.885
C -1.544 0.657 -0.814
N -1.701 1.793 -1.320
Br -2.956 -0.297 0.096
H 0.901 0.253 2.217
H 1.408 1.190 0.794
H -0.269 1.265 1.369
H 1.025 -2.316 -0.308
H 1.645 -1.789 1.259
H 2.201 -0.986 -0.221
H 0.465 0.552 -1.404
H -0.418 -0.989 -1.502
H -2.647 2.147 -1.210

Bonds of each atom but hydrogen, with their lengths:
C1: N2 1.453, H8 1.088, H9 1.100, H10 1.089
N2: C1 1.453, C3 1.451, C4 1.446
C3: N2 1.451, H11 1.089, H12 1.087, H13 1.100
C4: N2 1.446, C5 1.504, H14 1.100, H15 1.092
C5: C4 1.504, N6 1.253, Br7 1.932
N6: C5 1.253, H16 1.016
Br7: C5 1.932

Double bond: C5=N6

SMILES: CN(C)CC(=N)Br

22
C10H8O4
O 3.299 -0.358 0.655
C 3.268 -0.462 1.856
C 2.364 0.413 2.713
O 2.533 0.433 3.908
C 1.343 1.246 1.980
C 0.466 0.352 1.142
O 0.269 -0.807 1.382
O -0.078 1.037 0.116
C -0.887 0.324 -0.773
C -2.206 0.722 -0.899
C -3.013 0.082 -1.835
C -2.495 -0.941 -2.620
C -1.165 -1.324 -2.474
C -0.347 -0.690 -1.548
H 3.906 -1.155 2.423
H 1.840 1.974 1.338
H 0.733 1.775 2.710
H -2.583 1.522 -0.279
H -4.044 0.384 -1.946
H -3.124 -1.438 -3.345
H -0.760 -2.118 -3.085
H 0.687 -0.974 -1.421

Bonds of each atom but hydrogen, with their lengths:
O1: C2 1.206
C2: O1 1.206, C3 1.522, H15 1.099
C3: C2 1.522, O4 1.207, C5 1.508
O4: C3 1.207
C5: C3 1.508, C6 1.507, H16 1.090, H17 1.089
C6: C5 1.507, O7 1.200, O8 1.348
O7: C6 1.200
O8: C6 1.348, C9 1.398
C9: O8 1.398, C10 1.383, C14 1.386
C10: C9 1.383, C11 1.392, H18 1.080
C11: C10 1.392, C12 1.390, H19 1.080
C12: C11 1.390, C13 1.392, H20 1.081
C13: C12 1.392, C14 1.389, H21 1.081
C14: C9 1.386, C13 1.389, H22 1.080

Double bonds: O1=C2, C3=O4, C6=O7
Aromatic bonds: C9:C10, C9:C14, C10:C11, C11:C12, C12:C13, C13:C14

SMILES: O=CC(=O)CC(=O)Oc1ccccc1